Computed reaction enthalpies from bond strengths (isolated molecules, 298.15 K, bond dissociation enthalpies in kcal/mol, machine-learned potential, ±0.5 kcal/mol)

CSCCCCBr + ClCl -> CSCC(Cl)CCBr + Cl
Broken: C-H in CSCCCCBr 97.4, Cl-Cl in ClCl 57.8
Formed: C-Cl in CSCC(Cl)CCBr 82.3, H-Cl in Cl 103.0
ΔH = 155.2 - 185.3 = -30.1 kcal/mol